Geometry of CC[C@]12CS[C@]13CN(C(C)(C)C)CC[C@@H]3[C@H](Br)N2, C14H25BrN2S (calculated, gas phase, Å, at the energy minimum):

Rotational constants (GHz): 0.381, 0.271, 0.206

43
CC[C@]12CS[C@]13CN(C(C)(C)C)CC[C@@H]3[C@H](Br)N2 C14H25BrN2S
H -3.072 0.277 1.780
H -1.579 1.217 3.666
H -0.227 3.400 0.954
C 1.655 -0.332 1.916
C -0.144 -3.036 -1.319
H 1.281 -0.911 2.761
C -1.502 1.745 1.570
C 0.096 -0.911 -2.718
H -0.654 2.696 3.351
H -1.279 2.792 -0.330
C 0.603 -1.692 -1.515
H 1.350 1.705 1.239
H -3.646 1.929 1.487
C 0.249 -1.103 -0.118
C 1.558 -1.222 0.680
N -0.502 0.670 1.352
H -1.325 0.264 -0.538
H -0.989 -0.824 -2.629
C -0.356 0.285 -0.048
H 1.642 -2.261 1.010
H 0.288 0.991 -0.591
C 2.620 -1.133 -0.408
Br 3.110 0.816 -0.881
H 2.701 -0.094 2.120
H 0.775 1.346 2.869
H 0.533 -3.866 -1.134
H 1.523 -1.582 -4.222
C 0.839 0.956 1.857
H -0.852 -3.293 -2.102
N 2.061 -1.830 -1.481
H -1.949 3.775 0.970
H -0.003 -1.022 -4.874
C 0.446 -1.569 -4.048
C -2.886 1.195 1.222
H 2.547 -1.773 -2.361
H -2.405 2.725 3.255
C -1.526 2.116 3.052
S -0.963 -2.443 0.213
H 3.604 -1.484 -0.124
H -2.999 0.980 0.162
H 0.510 0.098 -2.688
C -1.218 3.000 0.739
H 0.087 -2.597 -4.094